## Acidities (calculated, gas phase, 298.15 K, machine-learned potential, ±2 kJ/mol)

### OB(O)N1C=CC=CC1

ion formed,atom,deprotonation enthalpy (kJ/mol)
[O-]B(O)N1C=CC=CC1,O,1464

### CC(=O)C(C)(C)C

ion formed,atom,deprotonation enthalpy (kJ/mol)
[CH2-]C(=O)C(C)(C)C,C,1533

### N#CCNC(=O)C(N)O

ion formed,atom,deprotonation enthalpy (kJ/mol)
N#CC[N-]C(=O)C(N)O,N,1412
N#CCNC(=O)C(N)[O-],O,1470
N#C[CH-]NC(=O)C(N)O,C,1499
N#CCNC(=O)C([NH-])O,N,1533
N#CCNC(=O)[C-](N)O,C,1534

### CNC1CCC1N(C)C

ion formed,atom,deprotonation enthalpy (kJ/mol)
C[N-]C1CCC1N(C)C,N,1618

### C=C(O)CC(F)F

ion formed,atom,deprotonation enthalpy (kJ/mol)
C=C([O-])CC(F)F,O,1452